# Calculated bond dissociation enthalpy by substituent (isolated molecules, 298.15 K, ±0.5 kcal/mol)

substituent: molecule; product; bond dissociation enthalpy (kcal/mol)
cyclobutyl: C=Cc1cccc(CC2CCC2)c1; C=Cc1[c]c(CC2CCC2)ccc1 + [H]; 111.9
ethyl: C=Cc1cccc(CCC)c1; C=Cc1[c]c(CCC)ccc1 + [H]; 112.0
propargyl: C#CCCc1cccc(C=C)c1; C#CCCc1[c]c(C=C)ccc1 + [H]; 112.1
hydroxymethyl: C=Cc1cccc(CCO)c1; C=Cc1[c]c(CCO)ccc1 + [H]; 112.1
methoxymethyl: C=Cc1cccc(CCOC)c1; C=Cc1[c]c(CCOC)ccc1 + [H]; 112.2
benzyl: C=Cc1cccc(CCc2ccccc2)c1; C=Cc1[c]c(CCc2ccccc2)ccc1 + [H]; 112.3
cyanomethyl: C=Cc1cccc(CCC#N)c1; C=Cc1[c]c(CCC#N)ccc1 + [H]; 112.5
chloro: C=Cc1cccc(CCl)c1; C=Cc1[c]c(CCl)ccc1 + [H]; 112.6